# Reaction enthalpies from bond strengths (computed, isolated molecules, 298.15 K, bond dissociation enthalpies in kJ/mol, machine-learned potential, ±2 kJ/mol)

CC(CCl)CC(=O)O + hydrogen chloride (Cl) -> O=C(O)Cl + CC(C)CCl
Broken: C-C in CC(CCl)CC(=O)O 393, Cl-H in hydrogen chloride (Cl) 431
Formed: C-Cl in O=C(O)Cl 352, C-H in CC(C)CCl 427
ΔH = 824 - 779 = 45 kJ/mol

CCC=CS(C)(=O)=O + hydrogen ([H][H]) -> CC=CS(C)(=O)=O + methane (C)
Broken: C-C in CCC=CS(C)(=O)=O 318, H-H in hydrogen ([H][H]) 435
Formed: C-H in CC=CS(C)(=O)=O 369, C-H in methane (C) 438
ΔH = 753 - 807 = -54 kJ/mol

NCC[SiH2]N + hydrogen ([H][H]) -> CC[SiH2]N + ammonia (N)
Broken: C-N in NCC[SiH2]N 354, H-H in hydrogen ([H][H]) 435
Formed: C-H in CC[SiH2]N 411, N-H in ammonia (N) 449
ΔH = 789 - 860 = -71 kJ/mol

Fc1ccc(Cl)nc1 + hydrogen sulfide (S) -> Fc1cnc(Cl)c(S)c1 + hydrogen ([H][H])
Broken: C-H in Fc1ccc(Cl)nc1 479, S-H in hydrogen sulfide (S) 380
Formed: C-S in Fc1cnc(Cl)c(S)c1 373, H-H in hydrogen ([H][H]) 435
ΔH = 859 - 808 = 51 kJ/mol

O=C(O)CC(CO)CO + ammonia (N) -> NC(CO)CO + acetic acid (CC(=O)O)
Broken: C-C in O=C(O)CC(CO)CO 370, N-H in ammonia (N) 449
Formed: C-N in NC(CO)CO 374, C-H in acetic acid (CC(=O)O) 413
ΔH = 819 - 787 = 32 kJ/mol

CC(C)CSCC1CC1 + methane (C) -> CCC(C)CSCC1CC1 + hydrogen ([H][H])
Broken: C-H in CC(C)CSCC1CC1 426, C-H in methane (C) 438
Formed: C-C in CCC(C)CSCC1CC1 373, H-H in hydrogen ([H][H]) 435
ΔH = 864 - 808 = 56 kJ/mol